# Conformers (calculated, gas phase, atoms numbered as in the SMILES, hydrogens last, ±0.4 kJ/mol)

## CP(C)[C@H]1C[C@@]2(C)OCCC[C@H]2[C@@]1(NCc1ccccc1)C(=O)O

| conformer | shape | energy above the lowest (kJ/mol) |
| --- | --- | --- |
| 1 | C1-P2-C4-C5 -164°; C12-C13-N14-C15 -81°; C13-N14-C15-C16 76°; N14-C15-C16-C17 -127°; C12-C13-C22-O23 -144°; hydrogen bond N14-H···O23 2.06 Å; hydrogen bond O24-H···O8 1.71 Å | 0.0 |
| 2 | C1-P2-C4-C5 169°; C12-C13-N14-C15 61°; C13-N14-C15-C16 164°; N14-C15-C16-C17 -89°; C12-C13-C22-O23 -137° | 0.2 |
| 3 | C1-P2-C4-C5 -31°; C12-C13-N14-C15 -65°; C13-N14-C15-C16 -72°; N14-C15-C16-C17 -54°; C12-C13-C22-O23 -148°; hydrogen bond O24-H···O8 1.72 Å | 1.6 |
| 4 | C1-P2-C4-C5 167°; C12-C13-N14-C15 -20°; C13-N14-C15-C16 -75°; N14-C15-C16-C17 -56°; C12-C13-C22-O23 -135°; hydrogen bond N14-H···O23 2.04 Å; hydrogen bond O24-H···O8 1.74 Å | 2.7 |
| 5 | C1-P2-C4-C5 -45°; C12-C13-N14-C15 -87°; C13-N14-C15-C16 75°; N14-C15-C16-C17 52°; C12-C13-C22-O23 -136°; hydrogen bond N14-H···O23 2.07 Å | 7.2 |

## CP(C)[C@H]1C[C@]23[C@H](CCNN[C@@H]12)CC[C@H]3C(C)(C)C

| conformer | shape | energy above the lowest (kJ/mol) |
| --- | --- | --- |
| 1 | C1-P2-C4-C5 172°; C14-C15-C16-C17 -49° | 0.0 |
| 2 | C1-P2-C4-C5 -180°; C14-C15-C16-C17 -167° | 8.1 |
| 3 | C1-P2-C4-C5 175°; C14-C15-C16-C17 -37° | 18.1 |

## CP(C)[C@H]1C[C@@]23[C@H](CCNN[C@@H]12)CC[C@H]3C(C)(C)C

| conformer | shape | energy above the lowest (kJ/mol) |
| --- | --- | --- |
| 1 | C1-P2-C4-C5 -179°; C14-C15-C16-C17 73° | 0.0 |
| 2 | C1-P2-C4-C5 83°; C14-C15-C16-C17 73° | 7.3 |
| 3 | C1-P2-C4-C5 80°; C14-C15-C16-C17 -163° | 27.1 |

## CP(C)[C@H]1C[C@H]2[C@H](N)OCC[C@]2(N)CCN1C(F)(F)F

| conformer | shape | energy above the lowest (kJ/mol) |
| --- | --- | --- |
| 1 | C1-P2-C4-C5 163°; C6-C7-N8-H32 -60°; C11-C12-N13-H38 -66°; C15-N16-C17-F18 158° | 0.0 |
| 2 | C1-P2-C4-C5 -82°; C6-C7-N8-H32 -61°; C11-C12-N13-H38 59°; C15-N16-C17-F18 -82° | 8.0 |
| 3 | C1-P2-C4-C5 41°; C6-C7-N8-H32 -61°; C11-C12-N13-H38 -65°; C15-N16-C17-F18 158° | 8.7 |
| 4 | C1-P2-C4-C5 61°; C6-C7-N8-H32 176°; C11-C12-N13-H38 -45°; C15-N16-C17-F18 -84° | 11.7 |
| 5 | C1-P2-C4-C5 41°; C6-C7-N8-H32 -62°; C11-C12-N13-H38 58°; C15-N16-C17-F18 37° | 15.5 |

## CP(C)[C@H]1C[C@H]2[C@H](N)OCC[C@@]2(N)CCN1C(F)(F)F

| conformer | shape | energy above the lowest (kJ/mol) |
| --- | --- | --- |
| 1 | C1-P2-C4-C5 166°; C6-C7-N8-H32 179°; C11-C12-N13-H38 -177°; C15-N16-C17-F18 -82°; C5 on C6 axial; N8 on C7 axial; N13 on C12 axial; C14 on C12 equatorial; hydrogen bond N8-H···N13 2.11 Å | 0.0 |
| 2 | C1-P2-C4-C5 -179°; C6-C7-N8-H32 172°; C11-C12-N13-H38 -73°; C15-N16-C17-F18 -81°; C5 on C6 axial; N8 on C7 axial; N13 on C12 axial; C14 on C12 equatorial; hydrogen bond N13-H···N8 2.10 Å | 12.1 |
| 3 | C1-P2-C4-C5 -60°; C6-C7-N8-H32 162°; C11-C12-N13-H38 67°; C15-N16-C17-F18 -83°; C5 on C6 axial; N8 on C7 axial; N13 on C12 axial; C14 on C12 equatorial; hydrogen bond N13-H···N8 2.13 Å | 19.8 |
| 4 | C1-P2-C4-C5 -59°; C6-C7-N8-H32 172°; C11-C12-N13-H38 -72°; C15-N16-C17-F18 38°; C5 on C6 axial; N8 on C7 axial; N13 on C12 axial; C14 on C12 equatorial; hydrogen bond N13-H···N8 2.10 Å | 20.4 |
| 5 | C1-P2-C4-C5 65°; C6-C7-N8-H32 -62°; C11-C12-N13-H38 -37°; C15-N16-C17-F18 -82°; C5 on C6 axial; N8 on C7 axial; N13 on C12 axial; C14 on C12 equatorial | 21.5 |

## CP(C)[C@H]1C[C@H]2[C@@H](N)OCC[C@]2(N)CCN1C(F)(F)F

| conformer | shape | energy above the lowest (kJ/mol) |
| --- | --- | --- |
| 1 | C1-P2-C4-C5 180°; C6-C7-N8-H32 175°; C11-C12-N13-H38 -54°; C15-N16-C17-F18 -82°; hydrogen bond N8-H···N13 2.24 Å | 0.0 |
| 2 | C1-P2-C4-C5 54°; C6-C7-N8-H32 -71°; C11-C12-N13-H38 -62°; C15-N16-C17-F18 -175°; hydrogen bond N13-H···N8 2.28 Å | 0.7 |
| 3 | C1-P2-C4-C5 -61°; C6-C7-N8-H32 -72°; C11-C12-N13-H38 56°; C15-N16-C17-F18 -84°; hydrogen bond N13-H···N8 2.26 Å | 5.4 |
| 4 | C1-P2-C4-C5 -61°; C6-C7-N8-H32 -172°; C11-C12-N13-H38 75°; C15-N16-C17-F18 158°; hydrogen bond N13-H···O9 2.21 Å | 10.8 |
| 5 | C1-P2-C4-C5 61°; C6-C7-N8-H32 -170°; C11-C12-N13-H38 -169°; C15-N16-C17-F18 34° | 14.5 |